# Deprotonation enthalpies (computed, isolated molecules, 298.15 K, from a machine-learned potential, ±2 kJ/mol)

## NCc1nc(C=O)cs1

| ion formed | atom | deprotonation enthalpy (kJ/mol) |
| --- | --- | --- |
| [NH-]Cc1nc(C=O)cs1 | N | 1563.8 |

## NCc1nc(CO)cs1

| ion formed | atom | deprotonation enthalpy (kJ/mol) |
| --- | --- | --- |
| NCc1nc(C[O-])cs1 | O | 1536.4 |
| [NH-]Cc1nc(CO)cs1 | N | 1582.0 |

## NCc1nc(Cc2ccccc2)cs1

| ion formed | atom | deprotonation enthalpy (kJ/mol) |
| --- | --- | --- |
| [NH-]Cc1nc(Cc2ccccc2)cs1 | N | 1594.1 |